Computed tautomeric equilibria (gas phase, 298.15 K, from a machine-learned potential, ±0.02 eV):

tautomer A: tautomer B; ΔH (A to B) (eV); ΔG (A to B) (eV)
- CN1CC(C(F)(F)F)CC1=O: CN1CC(C(F)(F)F)C=C1O; 1.148; 1.167